Calculated reaction enthalpies from bond strengths (gas phase, 298.15 K, bond dissociation enthalpies in kJ/mol, ±2 kJ/mol)

O=C(O)N1CCC(Cl)C1 + hydrogen fluoride, F -> O=C(O)F + ClC1CCNC1
Broken: C-N in O=C(O)N1CCC(Cl)C1 400, F-H in hydrogen fluoride, F 570
Formed: C-F in O=C(O)F 509, N-H in ClC1CCNC1 382
ΔH = 970 - 891 = 79 kJ/mol